## Calculated conformers (gas phase, atoms numbered as in the SMILES, hydrogens last, ±0.4 kJ/mol)

### COCN(C)C(=O)CC(N)=O

conformer	shape	energy above the lowest (kJ/mol)
1	C1-O2-C3-N4 -70°; O2-C3-N4-C5 -58°; C3-N4-C6-O7 -161°; N4-C6-C8-C9 -107°; C6-C8-C9-N10 -51°; hydrogen bond N10-H···O7 2.16 Å	0.00
2	C1-O2-C3-N4 -71°; O2-C3-N4-C5 -65°; C3-N4-C6-O7 7°; N4-C6-C8-C9 -90°; C6-C8-C9-N10 -59°	2.69
3	C1-O2-C3-N4 -172°; O2-C3-N4-C5 -72°; C3-N4-C6-O7 -155°; N4-C6-C8-C9 -87°; C6-C8-C9-N10 -56°	3.20
4	C1-O2-C3-N4 179°; O2-C3-N4-C5 -88°; C3-N4-C6-O7 177°; N4-C6-C8-C9 92°; C6-C8-C9-N10 61°	3.92

### COCN(C)C(=O)CC=O

conformer	shape	energy above the lowest (kJ/mol)
1	C1-O2-C3-N4 -175°; O2-C3-N4-C5 -78°; C3-N4-C6-O7 -160°; N4-C6-C8-C9 -76°; C6-C8-C9-O10 135°	0.00
2	C1-O2-C3-N4 -69°; O2-C3-N4-C5 -59°; C3-N4-C6-O7 6°; N4-C6-C8-C9 77°; C6-C8-C9-O10 -7°	1.09
3	C1-O2-C3-N4 -70°; O2-C3-N4-C5 -55°; C3-N4-C6-O7 -164°; N4-C6-C8-C9 -98°; C6-C8-C9-O10 124°	2.64
4	C1-O2-C3-N4 -73°; O2-C3-N4-C5 -68°; C3-N4-C6-O7 177°; N4-C6-C8-C9 82°; C6-C8-C9-O10 -119°	2.79
5	C1-O2-C3-N4 178°; O2-C3-N4-C5 -83°; C3-N4-C6-O7 -174°; N4-C6-C8-C9 81°; C6-C8-C9-O10 -118°	2.82

### COCN(C)C(=O)CCC#N

conformer	shape	energy above the lowest (kJ/mol)
1	C1-O2-C3-N4 -72°; O2-C3-N4-C5 -71°; C3-N4-C6-O7 -2°; N4-C6-C8-C9 -175°; C6-C8-C9-C10 -178°	0.00
2	C1-O2-C3-N4 -178°; O2-C3-N4-C5 81°; C3-N4-C6-O7 168°; N4-C6-C8-C9 179°; C6-C8-C9-C10 -180°	1.89
3	C1-O2-C3-N4 63°; O2-C3-N4-C5 -107°; C3-N4-C6-O7 -178°; N4-C6-C8-C9 -130°; C6-C8-C9-C10 66°	2.54
4	C1-O2-C3-N4 -65°; O2-C3-N4-C5 107°; C3-N4-C6-O7 -179°; N4-C6-C8-C9 172°; C6-C8-C9-C10 179°	2.77
5	C1-O2-C3-N4 -70°; O2-C3-N4-C5 -70°; C3-N4-C6-O7 178°; N4-C6-C8-C9 -149°; C6-C8-C9-C10 71°	3.80

### COCN(C)C(=O)CCCO

conformer	shape	energy above the lowest (kJ/mol)
1	C1-O2-C3-N4 71°; O2-C3-N4-C5 71°; C3-N4-C6-O7 4°; N4-C6-C8-C9 171°; C6-C8-C9-C10 -80°; hydrogen bond O11-H···O7 2.03 Å	0.00
2	C1-O2-C3-N4 -177°; O2-C3-N4-C5 89°; C3-N4-C6-O7 178°; N4-C6-C8-C9 128°; C6-C8-C9-C10 -63°; hydrogen bond O11-H···O2 1.93 Å	1.80
3	C1-O2-C3-N4 64°; O2-C3-N4-C5 -107°; C3-N4-C6-O7 179°; N4-C6-C8-C9 94°; C6-C8-C9-C10 48°; hydrogen bond O11-H···O7 2.04 Å	2.85
4	C1-O2-C3-N4 -179°; O2-C3-N4-C5 -65°; C3-N4-C6-O7 9°; N4-C6-C8-C9 -88°; C6-C8-C9-C10 -47°; hydrogen bond O11-H···O7 2.06 Å	7.34